Electron affinities of radicals (computed, gas phase, 298.15 K, ±0.5 kcal/mol):

radical: anion | electron affinity (kcal/mol)
- N[C](C=O)C(=O)NCCl: N[C-](C=O)C(=O)NCCl | 53.7
- NC(C=O)C(=O)[N]CCl: NC(C=O)C(=O)[N-]CCl | 86.4
- COCOC(=O)[CH]N: COCOC(=O)[CH-]N | 29.3
- COCOC(=O)C[NH]: COCOC(=O)C[NH-] | 29.6
- C[C](C#N)CC=O: C[C-](C#N)CC=O | 40.5
- CC(C#N)[CH]C=O: CC(C#N)[CH-]C=O | 56.4
- [NH]C(=O)C1CN(Cc2ccccc2)CCO1: [NH-]C(=O)C1CN(Cc2ccccc2)CCO1 | 72.0
- [C]#CCC(=C)C=CC1CO1: [C-]#CCC(=C)C=CC1CO1 | 71.7